Bond dissociation enthalpy by substituent, computed (gas phase, 298.15 K, ±0.02 eV):

substituent	molecule	product	bond dissociation enthalpy (eV)
2-furyl	OCC(Cc1ccco1)B(O)O	OC[CH]B(O)O + [CH2]c1ccco1	2.949
amino	NCC(CO)B(O)O	[CH2]N + OC[CH]B(O)O	3.362
trimethylsilyl	C[Si](C)(C)CC(CO)B(O)O	[CH2][Si](C)(C)C + OC[CH]B(O)O	3.413
hydroxy	OCC(CO)B(O)O	[CH2]O + OC[CH]B(O)O	3.509
H	CC(CO)B(O)O	[CH3] + OC[CH]B(O)O	3.583
cyanomethyl	N#CCCC(CO)B(O)O	[CH2]CC#N + OC[CH]B(O)O	3.628

substituent	molecule	product	bond dissociation enthalpy (eV)
2-furyl	C=CCCC(N)c1ccco1	C=CCC[C](N)c1ccco1 + [H]	3.455
4-fluorophenyl	C=CCCC(N)c1ccc(F)cc1	C=CCC[C](N)c1ccc(F)cc1 + [H]	3.522
2-thienyl	C=CCCC(N)c1cccs1	C=CCC[C](N)c1cccs1 + [H]	3.563
cyano	C=CCCC(N)C#N	C=CCC[C](N)C#N + [H]	3.644
methylthio	C=CCCC(N)SC	C=CCC[C](N)SC + [H]	3.921
ethyl	C=CCCC(N)CC	C=CCC[C](N)CC + [H]	3.968
H	C=CCCCN	C=CCC[CH]N + [H]	3.987
phenoxy	C=CCCC(N)Oc1ccccc1	C=CCC[C](N)Oc1ccccc1 + [H]	4.102

substituent	molecule	product	bond dissociation enthalpy (eV)
acetamido	CC(=O)Nc1nc2ccc(C)cc2[nH]1	CC(=O)Nc1nc2c[c]c(C)cc2[nH]1 + [H]	4.889
methyl	Cc1ccc2nc(C)[nH]c2c1	Cc1[c]cc2nc(C)[nH]c2c1 + [H]	4.889
amino	Cc1ccc2nc(N)[nH]c2c1	Cc1[c]cc2nc(N)[nH]c2c1 + [H]	4.892
hydroxymethyl	Cc1ccc2nc(CO)[nH]c2c1	Cc1[c]cc2nc(CO)[nH]c2c1 + [H]	4.895
phenyl	Cc1ccc2nc(-c3ccccc3)[nH]c2c1	Cc1[c]cc2nc(-c3ccccc3)[nH]c2c1 + [H]	4.895
methoxy	COc1nc2ccc(C)cc2[nH]1	COc1nc2c[c]c(C)cc2[nH]1 + [H]	4.896
fluoro	Cc1ccc2nc(F)[nH]c2c1	Cc1[c]cc2nc(F)[nH]c2c1 + [H]	4.897
methoxycarbonyl	COC(=O)c1nc2ccc(C)cc2[nH]1	COC(=O)c1nc2c[c]c(C)cc2[nH]1 + [H]	4.898
trifluoromethyl	Cc1ccc2nc(C(F)(F)F)[nH]c2c1	Cc1[c]cc2nc(C(F)(F)F)[nH]c2c1 + [H]	4.899
formyl	Cc1ccc2nc(C=O)[nH]c2c1	Cc1[c]cc2nc(C=O)[nH]c2c1 + [H]	4.903
cyano	Cc1ccc2nc(C#N)[nH]c2c1	Cc1[c]cc2nc(C#N)[nH]c2c1 + [H]	4.908
nitro	Cc1ccc2nc([N+](=O)[O-])[nH]c2c1	Cc1[c]cc2nc([N+](=O)[O-])[nH]c2c1 + [H]	4.909